Calculated bond dissociation enthalpies of OC1CC2NCC2O1 (gas phase, 298.15 K, ±0.5 kcal/mol):

| bond | radicals formed | bond dissociation enthalpy (kcal/mol) |
| --- | --- | --- |
| C-H | OC1CC2N[CH]C2O1 + [H] | 95.0 |
| N-H | OC1CC2[N]CC2O1 + [H] | 95.3 |
| C-H | O[C]1CC2NCC2O1 + [H] | 96.2 |
| C-H | OC1C[C]2NCC2O1 + [H] | 97.8 |
| C-O | [OH] + [CH]1CC2NCC2O1 | 99.1 |
| C-H | OC1CC2NC[C]2O1 + [H] | 100.2 |
| C-H | OC1[CH]C2NCC2O1 + [H] | 100.5 |
| O-H | [O]C1CC2NCC2O1 + [H] | 105.3 |